**Tautomers, computed (isolated molecules, 298.15 K, ±1.2 to 3 kJ/mol)**

tautomer A: tautomer B; ΔH (A to B) (kJ/mol); ΔG (A to B) (kJ/mol)
CCc1cc[nH]c(=N)n1: CCc1ccnc(N)n1; -70.3; -69.7
CC=C1C=CN=C(N)N1: CCc1ccnc(N)n1; -84.2; -82.9
CC=C1C=CNC(N)=N1: CCc1ccnc(N)n1; -89.7; -88.9
OC(O)=CCBr: O=C(O)CCBr; -99.7; -99.2
CC=C(O)c1cccc(C(F)(F)F)c1: CCC(=O)c1cccc(C(F)(F)F)c1; -44.5; -42.4
CC(O)=NCNC(=O)NC=C(O)O: CC(=O)NCNC(=O)NCC(=O)O; -150.7; -157.8
C=C(O)NCN=C(O)NC=C(O)O: CC(=O)NCNC(=O)NCC(=O)O; -260.4; -267.1
CC(=O)NCN=C(O)NC=C(O)O: CC(=O)NCNC(=O)NCC(=O)O; -124.8; -132.6
CC(O)=NCNC(O)=NC=C(O)O: CC(=O)NCNC(=O)NCC(=O)O; -213.9; -216.0
CC(=O)C=CC(O)=CC(C)(C)C: CC(=O)C=CC(=O)CC(C)(C)C; -33.3; -31.9
C=C(O)C=CC(=O)CC(C)(C)C: CC(=O)C=CC(=O)CC(C)(C)C; -33.7; -35.9
C=C(O)C=CC(O)=CC(C)(C)C: CC(=O)C=CC(=O)CC(C)(C)C; -81.8; -83.3
C=C(O)OCNS(=O)(=O)CO: CC(=O)OCNS(=O)(=O)CO; -131.4; -130.8
O=[N+]([O-])COC(O)=NCF: O=C(NCF)OC[N+](=O)[O-]; -78.9; -80.2
[O-][N+](O)=COC(O)=NCF: O=C(NCF)OC[N+](=O)[O-]; -153.1; -152.2
O=C(NCF)OC=[N+]([O-])O: O=C(NCF)OC[N+](=O)[O-]; -75.0; -72.7